**Isomers, computed (gas phase, 298.15 K)**

C8H14O3S (±0.2 kcal/mol)

isomer,enthalpy above the lowest of these (kcal/mol)
CCCC(=O)/C=C\CS(C)(=O)=O,0.0
CCCC(=O)/C=C/CS(C)(=O)=O,0.3

C12H15FS (±0.6 kcal/mol)

isomer,enthalpy above the lowest of these (kcal/mol)
Fc1ccc([C@H]2CC[C@H](S)CC2)cc1,0.0
CS[C@@H]1CC[C@H](c2ccc(F)cc2)C1,7.6
CC(C)(C)CC(=S)c1ccc(F)cc1,12.9
C=C[C@@H](CF)C[C@H](C=C)c1cccs1,41.6

C14H13N3OS2 (±0.3 kcal/mol)

isomer,enthalpy above the lowest of these (kcal/mol)
CCOc1sc(/C=C/Cc2nnns2)c2ccccc12,0.0
CCOc1sc(/C=C\Cc2nnns2)c2ccccc12,0.3

C7H9F3N4O2 (±0.3 kcal/mol)

isomer,enthalpy above the lowest of these (kcal/mol)
CN(COC(F)(F)F)c1cnc(/C=N\O)[nH]1,0.0
CN(COC(F)(F)F)c1cnc(/C=N/O)[nH]1,1.2

C8H8ClFO (±0.5 kcal/mol)

isomer,enthalpy above the lowest of these (kcal/mol)
O[C@@H](Cl)Cc1ccc(F)cc1,0.0
OC[C@@H](Cl)c1ccc(F)cc1,4.0
F[C@@H](Cl)COc1ccccc1,12.9
COc1ccc([C@@H](F)Cl)cc1,13.1

C13H12N2O (±0.7 kcal/mol)

isomer,enthalpy above the lowest of these (kcal/mol)
CC(=O)c1nccc(-c2ccc(C)cc2)n1,0.0
c1ccc(Oc2ccnc(C3CC3)n2)cc1,22.6
c1ccc(Oc2nccc(C3CC3)n2)cc1,22.8
Cc1ccc(-c2nccc([C@@H]3CO3)n2)cc1,24.3

C6H7F3O3 (±0.2 kcal/mol)

isomer,enthalpy above the lowest of these (kcal/mol)
CO[C@@H]1C[C@@H](C(F)(F)F)C(=O)O1,0.0
CO[C@@H]1C[C@H](C(F)(F)F)C(=O)O1,1.8

C8H11NO2 (±0.2 kcal/mol)

isomer,enthalpy above the lowest of these (kcal/mol)
C=CCC(=O)/C=C\NC(C)=O,0.0
C=CCC(=O)/C=C/NC(C)=O,5.6